Geometry, calculated (gas phase, Å, at the energy minimum)

26
C11H11NO2S
H 1.377 3.151 -3.562
C 1.448 2.139 -3.192
H -1.616 -0.714 4.060
C -0.364 -0.085 0.945
H 3.055 0.722 -2.658
H 0.342 1.952 0.720
C 2.744 1.751 -2.549
O -2.575 -2.882 4.349
N -2.317 -3.115 3.177
C -0.687 -1.314 0.354
C 0.309 0.992 0.215
S 0.648 0.915 -4.206
C 1.535 1.999 -1.681
H 1.515 2.940 -1.148
C -0.712 0.122 2.285
H -0.475 1.068 2.752
H -0.455 -1.493 -0.686
H -1.580 -3.256 0.632
C -1.641 -2.067 2.408
H 0.887 -0.071 -1.510
C -1.322 -2.308 1.078
H -0.614 1.221 -3.881
C -1.348 -0.863 3.026
C 0.885 0.879 -0.990
H 3.542 2.477 -2.536
O -2.583 -4.160 2.600
SMILES: O=[N+]([O-])c1ccc(/C=C/[C@H]2C[C@H]2S)cc1

26
C11H11NO2S
N 1.140 4.552 2.035
H 2.777 0.489 0.665
H 3.068 2.795 1.548
H -1.156 3.385 1.404
C 2.090 2.405 1.314
C -0.587 -1.317 -0.476
H 1.444 -1.319 -0.001
C 0.641 0.623 0.521
H -1.778 -4.560 -0.634
C -1.521 -2.994 -2.177
H -0.089 -3.459 -3.988
C -1.896 -3.504 -0.820
O 2.277 4.924 2.288
H -1.520 -0.763 -0.504
H -2.104 -2.170 -2.565
S -1.015 -4.205 -3.374
H -1.465 1.091 0.537
H 0.294 -3.245 -0.952
O 0.135 5.231 2.191
H -2.732 -3.034 -0.325
C 0.526 -0.741 -0.000
C -0.467 1.453 0.740
C -0.634 -2.692 -0.987
C 1.913 1.120 0.822
C 0.970 3.195 1.509
C -0.311 2.738 1.229
SMILES: O=[N+]([O-])c1ccc(/C=C/[C@H]2C[C@@H]2S)cc1

30
C12H15BO2
C 0.400 0.044 -1.638
H -3.861 -1.959 0.552
C 1.234 0.689 -3.806
C 1.929 -0.727 0.207
H -1.117 0.266 4.057
C 1.703 0.375 1.204
H 3.360 0.549 -4.058
H -1.898 -1.288 3.493
C -1.942 0.354 1.994
H 0.576 1.402 2.622
H 2.953 -1.093 0.295
H 1.055 1.050 -4.809
H 3.763 -0.282 -1.769
C 0.169 0.505 -2.928
C 2.754 -0.059 -2.092
C 0.619 0.534 1.970
H -3.834 1.355 0.450
H -0.526 -1.259 1.449
O -3.148 -1.660 1.119
H 1.271 -1.570 0.416
C 2.527 0.408 -3.384
H -0.841 0.720 -3.249
C -1.425 -0.355 3.228
B -3.059 -0.299 1.144
H 2.482 1.126 1.262
C 1.696 -0.247 -1.206
H -1.881 1.435 2.032
H -0.429 -0.088 -0.954
O -3.958 0.408 0.391
C -0.569 -0.335 2.008
SMILES: OB(O)[C@H]1C[C@@H]1/C=C\Cc1ccccc1

17
C5H8BClO2
H -0.106 3.184 -0.403
H -1.528 -2.646 -1.314
C -0.195 -0.889 0.147
H 0.918 0.895 -0.568
B 0.160 -1.677 -1.140
H 1.508 -2.004 -2.493
C 0.316 0.550 0.261
Cl -1.706 3.966 1.171
H -1.164 -1.047 0.604
C -0.568 1.549 0.878
C -0.664 2.800 0.437
C 0.912 -0.520 1.113
H 0.667 -0.510 2.164
O 1.388 -1.478 -1.700
H 1.909 -0.854 0.869
O -0.685 -2.557 -1.757
H -1.162 1.237 1.729
SMILES: OB(O)[C@H]1C[C@@H]1/C=C/Cl

17
C5H8BFO2
H 2.690 2.169 0.876
H -0.578 -0.505 -2.578
F 3.378 0.589 -0.184
O -1.826 0.650 1.070
C 2.354 1.329 0.289
H -1.393 -2.433 1.615
H -0.427 -2.018 -0.628
C 1.091 1.020 0.030
H -1.176 0.846 -1.503
H 1.480 -0.699 -1.215
H 0.333 1.664 0.452
C 0.669 -0.127 -0.789
C -0.555 -0.967 -0.395
O -1.742 -1.563 1.804
B -1.394 -0.628 0.866
H -2.323 0.724 1.888
C -0.583 -0.052 -1.599
SMILES: OB(O)[C@H]1C[C@H]1/C=C\F

18
C5H9BO2S
H 0.747 0.027 -2.069
C 0.838 -0.642 0.592
O -1.874 2.524 -0.080
H -2.728 2.097 -0.020
C 1.097 -1.416 1.650
H -2.163 -0.093 -1.047
H 2.775 -2.211 3.069
H 1.442 0.238 0.407
C -0.138 -0.524 -1.786
C -1.131 0.209 -0.913
O 0.375 2.212 -0.616
H -0.796 -1.839 -0.155
B -0.882 1.691 -0.519
H 0.400 3.127 -0.329
S 2.313 -0.977 2.844
C -0.255 -0.923 -0.352
H 0.505 -2.299 1.858
H -0.524 -1.200 -2.533
SMILES: OB(O)[C@H]1C[C@H]1/C=C/S